Relaxed molecules: computed positions (Å); atoms in the order of the SMILES, hydrogens last

COCOP(OC)OC:

atom x y z
C1 2.313 -1.207 -0.479
O2 2.245 0.176 -0.174
C3 1.386 0.863 -1.023
O4 0.037 0.483 -0.838
P5 -0.857 1.328 0.257
O6 -2.269 1.318 -0.482
C7 -2.881 0.106 -0.939
O8 -1.163 0.156 1.341
C9 -0.152 -0.086 2.317
H10 1.345 -1.689 -0.341
H11 3.041 -1.644 0.198
H12 2.642 -1.357 -1.510
H13 1.620 0.646 -2.069
H14 1.521 1.920 -0.805
H15 -3.755 0.400 -1.510
H16 -2.193 -0.449 -1.572
H17 -3.177 -0.505 -0.090
H18 -0.593 -0.720 3.080
H19 0.705 -0.588 1.870
H20 0.184 0.847 2.770

CC(C)[C@H](C#N)CC(=O)O:

atom x y z
C1 1.486 -0.666 0.905
C2 0.498 0.464 0.649
C3 0.294 1.296 1.908
C4 -0.862 -0.043 0.125
C5 -1.481 -0.950 1.099
N6 -1.945 -1.678 1.869
C7 -0.784 -0.744 -1.232
C8 -0.420 0.218 -2.330
O9 -0.538 1.414 -2.280
O10 0.037 -0.428 -3.419
H11 2.425 -0.259 1.276
H12 1.711 -1.236 0.005
H13 1.099 -1.355 1.658
H14 0.890 1.115 -0.134
H15 -0.088 0.678 2.722
H16 -0.412 2.109 1.736
H17 1.238 1.732 2.232
H18 -1.522 0.820 0.019
H19 -0.078 -1.571 -1.223
H20 -1.754 -1.167 -1.495
H21 0.206 0.249 -4.088

C=CC/C=C/S[C@H](C=C)NC(C)=O:

atom x y z
C1 2.661 2.634 -1.608
C2 1.524 1.956 -1.768
C3 0.154 2.565 -1.660
C4 -0.576 2.003 -0.473
C5 -1.537 1.083 -0.577
S6 -2.366 0.417 0.822
C7 -1.713 -1.300 0.718
C8 -2.514 -2.135 1.670
C9 -1.999 -2.963 2.577
N10 -0.302 -1.347 0.969
C11 0.611 -1.371 -0.049
C12 2.040 -1.159 0.379
O13 0.296 -1.549 -1.212
H14 2.654 3.696 -1.402
H15 3.622 2.148 -1.688
H16 1.549 0.890 -1.972
H17 0.243 3.649 -1.568
H18 -0.414 2.349 -2.566
H19 -0.260 2.332 0.510
H20 -1.846 0.710 -1.547
H21 -1.860 -1.633 -0.308
H22 -3.587 -2.026 1.578
H23 -2.644 -3.537 3.225
H24 -0.933 -3.101 2.679
H25 0.010 -1.028 1.871
H26 2.686 -1.767 -0.247
H27 2.204 -1.404 1.427
H28 2.297 -0.111 0.220

Fc1ccc(/C=C\[C@H]2C[C@@H]2CCl)cc1:

atom x y z
F1 -1.662 -4.091 -2.224
C2 -1.026 -2.924 -2.028
C3 0.185 -2.709 -2.663
C4 0.833 -1.498 -2.456
C5 0.292 -0.519 -1.617
C6 1.012 0.751 -1.423
C7 1.166 1.411 -0.266
C8 0.707 0.971 1.062
C9 1.406 1.510 2.287
C10 0.007 1.951 1.970
C11 -1.107 1.456 2.830
Cl12 -2.643 1.346 1.905
C13 -0.944 -0.769 -1.013
C14 -1.608 -1.973 -1.212
H15 0.601 -3.476 -3.299
H16 1.780 -1.313 -2.945
H17 1.477 1.172 -2.307
H18 1.708 2.350 -0.288
H19 0.358 -0.050 1.132
H20 2.203 2.222 2.136
H21 1.548 0.832 3.117
H22 -0.115 2.953 1.585
H23 -1.306 2.119 3.667
H24 -0.901 0.456 3.203
H25 -1.405 -0.008 -0.398
H26 -2.567 -2.171 -0.755